# Calculated conformers (isolated molecules, atoms numbered as in the SMILES, hydrogens last, from a machine-learned potential, ±0.4 kJ/mol)

## C[C@@H]1C[C@H](CO)CC[C@H](C(F)(F)F)N1

conformer: shape | energy above the lowest (kJ/mol)
1: C3-C4-C5-O6 -54°; C4-C5-O6-H24 3°; C8-C9-C10-F11 60°; hydrogen bond O6-H···N14 1.90 Å | 0.00
2: C3-C4-C5-O6 59°; C4-C5-O6-H24 -179°; C8-C9-C10-F11 65° | 2.27
3: C3-C4-C5-O6 173°; C4-C5-O6-H24 -68°; C8-C9-C10-F11 65° | 2.99
4: C3-C4-C5-O6 57°; C4-C5-O6-H24 68°; C8-C9-C10-F11 65° | 3.58
5: C3-C4-C5-O6 -70°; C4-C5-O6-H24 65°; C8-C9-C10-F11 65° | 5.79

## C[C@@H]1C[C@@H](CO)Cc2[nH]cc(F)c21

1: C3-C4-C5-O6 -180°; C4-C5-O6-H23 -180° | 0.00
2: C3-C4-C5-O6 -172°; C4-C5-O6-H23 -175° | 0.36
3: C3-C4-C5-O6 179°; C4-C5-O6-H23 68° | 0.69
4: C3-C4-C5-O6 -172°; C4-C5-O6-H23 65° | 1.53
5: C3-C4-C5-O6 -62°; C4-C5-O6-H23 -65° | 2.40